Enthalpies of isomers of C13H10FN, computed (isolated molecules, 298.15 K, from a machine-learned potential, ±0.011 eV)

isomer: enthalpy above the lowest of these (eV)
- N#C/C=C/C=C/C=C/c1ccc(F)cc1: 0.000
- N#C/C=C/C=C\C=C\c1ccc(F)cc1: 0.069
- N#C/C=C/C=C/C=C\c1ccc(F)cc1: 0.108
- N#C/C=C/C=C\C=C/c1ccc(F)cc1: 0.182